Acidities of C#Cc1nc(C(=O)OC)c[nH]1, computed (gas phase, 298.15 K, ±2 kJ/mol):

ion formed: atom | deprotonation enthalpy (kJ/mol)
- C#Cc1nc(C(=O)OC)c[n-]1: N | 1387
- [C-]#Cc1nc(C(=O)OC)c[nH]1: C | 1510